Tautomers (computed, isolated molecules, 298.15 K, ±0.3 to 0.9 kcal/mol)

tautomer A: tautomer B, ΔH (A to B) (kcal/mol), ΔG (A to B) (kcal/mol)
- COC(O)=C1C=C(O)N(F)C1: COC(=O)C1CC(=O)N(F)C1, -39.1, -38.6
- COC(O)=C1CC(=O)N(F)C1: COC(=O)C1CC(=O)N(F)C1, -27.2, -26.6
- COC(=O)C1C=C(O)N(F)C1: COC(=O)C1CC(=O)N(F)C1, -15.5, -15.3
- COC(O)=COC(S)=CCl: COC(=O)COC(=S)CCl, -38.5, -38.6
- COC(O)=COC(=S)CCl: COC(=O)COC(=S)CCl, -25.7, -25.7
- COC(=O)COC(S)=CCl: COC(=O)COC(=S)CCl, -14.9, -14.4
- CN(C)C(Oc1cnnc(=N)[nH]1)N(C=O)Cc1nnc[nH]1: CN(C)C(Oc1cnnc(N)n1)N(C=O)Cc1nnc[nH]1, -25.5, -24.8
- CN(C)C(Oc1cnnc(=N)[nH]1)N(C=O)Cc1ncn[nH]1: CN(C)C(Oc1cnnc(N)n1)N(C=O)Cc1nnc[nH]1, -25.2, -24.1
- CN(C)C(Oc1cn[nH]c(=N)n1)N(C=O)Cc1nc[nH]n1: CN(C)C(Oc1cnnc(N)n1)N(C=O)Cc1nnc[nH]1, -6.6, -5.3
- CN(C)C(Oc1cn[nH]c(=N)n1)N(C=O)Cc1ncn[nH]1: CN(C)C(Oc1cnnc(N)n1)N(C=O)Cc1nnc[nH]1, -10.8, -9.7
- OB(O)NC(=C(O)O)C(F)F: O=C(O)C(NB(O)O)C(F)F, -18.3, -18.2
- COCNC=C[N+](=O)[O-]: COCN=CC[N+](=O)[O-], 6.9, 6.0
- COCN=CC=[N+]([O-])O: COCN=CC[N+](=O)[O-], -4.0, -5.3
- COCNC=C=[N+]([O-])O: COCN=CC[N+](=O)[O-], -38.5, -38.6
- C#CC=C(N)O: C#CCC(N)=O, -15.6, -16.1
- C#CCC(=N)O: C#CCC(N)=O, -11.8, -12.3
- CP(C)C=[N+]([O-])O: CP(C)C[N+](=O)[O-], -12.6, -12.1
- Cc1ccc(C(C(=O)O)=C(O)O)cc1: Cc1ccc(C(C(=O)O)C(=O)O)cc1, -5.1, -5.6